Calculated conformers (isolated molecules, atoms numbered as in the SMILES, hydrogens last, machine-learned potential, ±0.1 kcal/mol)

C[S@](=O)CC(=O)O/N=C\[SiH3]

{"conformer": "1", "shape": "C1-S2-C4-C5 62°; S2-C4-C5-O6 -86°; C4-C5-O7-N8 178°; C5-O7-N8-C9 154°", "delta_e_kcal_per_mol": 0.00}
{"conformer": "2", "shape": "C1-S2-C4-C5 64°; S2-C4-C5-O6 -91°; C4-C5-O7-N8 8°; C5-O7-N8-C9 -153°", "delta_e_kcal_per_mol": 0.26}
{"conformer": "3", "shape": "C1-S2-C4-C5 -70°; S2-C4-C5-O6 99°; C4-C5-O7-N8 0°; C5-O7-N8-C9 178°", "delta_e_kcal_per_mol": 0.52}
{"conformer": "4", "shape": "C1-S2-C4-C5 -71°; S2-C4-C5-O6 4°; C4-C5-O7-N8 -2°; C5-O7-N8-C9 180°", "delta_e_kcal_per_mol": 0.81}

C1CC[C@H]2NCCC[C@@H]2COC1

{"conformer": "1", "shape": "C3 on C4 equatorial; C10 on C9 equatorial", "delta_e_kcal_per_mol": 0.00}
{"conformer": "2", "shape": "C3 on C4 equatorial; C10 on C9 equatorial", "delta_e_kcal_per_mol": 1.14}
{"conformer": "3", "shape": "differs in other angles", "delta_e_kcal_per_mol": 4.52}
{"conformer": "4", "shape": "differs in other angles", "delta_e_kcal_per_mol": 6.34}